Isomers, computed (isolated molecules, 298.15 K, from a machine-learned potential, ±0.2 kcal/mol):

C6H11NO2S:

isomer	ΔH relative to the lowest isomer listed (kcal/mol)
C[S@@](=O)[C@H](C=O)/C=C\CN	0.0
C[S@@](=O)[C@@H](C=O)/C=C/CN	0.5
C[S@@](=O)[C@H](C=O)/C=C/CN	1.3
C[S@@](=O)[C@@H](C=O)/C=C\CN	1.4

C12H12O:

isomer	ΔH relative to the lowest isomer listed (kcal/mol)
C=C/C=C(/C=O)c1ccc(C)cc1	0.0
C=C/C=C(\C=O)c1ccc(C)cc1	2.7

C17H23NO:

isomer	ΔH relative to the lowest isomer listed (kcal/mol)
O=C(N[C@]12CCCC[C@@H]1CCCC2)c1ccccc1	0.0
O=C(N[C@]12CCCC[C@H]1CCCC2)c1ccccc1	2.2